**Bond strengths of c1cc(COc2cnco2)ccn1, computed (gas phase, 298.15 K, ±0.6 kcal/mol)**

| bond | radicals formed | bond dissociation enthalpy (kcal/mol) |
| --- | --- | --- |
| C-O | [CH2]c1ccncc1 + [O]c1cnco1 | 37.0 |
| C-H | [CH](Oc1cnco1)c1ccncc1 + hydrogen atom ([H]) | 86.3 |
| C-C | [c]1ccncc1 + [CH2]Oc1cnco1 | 100.9 |
| C-H | [c]1cc(COc2cnco2)ccn1 + hydrogen atom ([H]) | 107.5 |
| C-O | [O]Cc1ccncc1 + [c]1cnco1 | 108.7 |
| C-H | [c]1cnccc1COc1cnco1 + hydrogen atom ([H]) | 113.2 |
| C-H | [c]1ncc(OCc2ccncc2)o1 + hydrogen atom ([H]) | 119.2 |
| C-H | [c]1ncoc1OCc1ccncc1 + hydrogen atom ([H]) | 120.1 |